## Geometry and vibrations, computed (isolated molecules, Å, at the energy minimum)

### CS(=O)(=O)/C=C/C=N/CN, C5H10N2O2S

Frequencies (harmonic, cm-1): 35, 67, 80, 99, 172, 202, 220, 239, 279, 307, 343, 354, 432, 495, 510, 547, 578, 761, 803, 839, 876, 927, 974, 982, 984, 1009, 1036, 1137, 1167, 1175, 1221, 1245, 1297, 1353, 1371, 1383, 1391, 1405, 1461, 1462, 1502, 1650, 1675, 1692, 3008, 3017, 3060, 3093, 3165, 3177, 3186, 3195, 3511, 3596
Zero-point energy: 99.7 kcal/mol
Entropy at 298.15 K (vibrations below 60 cm^-1 counted as 60): 446.0 J/(mol K)
Rotational constants (GHz): 3.709, 0.369, 0.366

20
C5H10N2O2S
C -2.607 0.276 2.855
S -1.632 1.461 1.984
O -1.033 2.333 2.950
O -2.426 1.989 0.915
C -0.343 0.490 1.290
C -0.267 0.308 -0.031
C 0.824 -0.435 -0.652
N 0.849 -0.612 -1.912
C 1.987 -1.353 -2.450
N 2.692 -0.628 -3.477
H -1.988 -0.221 3.597
H -3.396 0.844 3.344
H -3.027 -0.431 2.146
H 0.390 0.117 1.994
H -1.024 0.725 -0.683
H 1.608 -0.825 0.008
H 2.696 -1.619 -1.659
H 1.595 -2.272 -2.883
H 3.045 0.245 -3.108
H 2.059 -0.393 -4.230

### CS(=O)(=O)/C=C\C=N\CN, C5H10N2O2S

Frequencies (harmonic, cm-1): 21, 43, 103, 116, 165, 202, 226, 237, 274, 320, 353, 387, 461, 492, 516, 543, 654, 733, 749, 811, 876, 926, 974, 979, 998, 1010, 1040, 1095, 1148, 1178, 1227, 1252, 1344, 1354, 1371, 1389, 1396, 1416, 1460, 1462, 1503, 1636, 1673, 1680, 3020, 3060, 3095, 3122, 3165, 3166, 3177, 3189, 3509, 3594
Zero-point energy: 99.9 kcal/mol
Entropy at 298.15 K (vibrations below 60 cm^-1 counted as 60): 441.7 J/(mol K)
Rotational constants (GHz): 2.986, 0.457, 0.444

20
C5H10N2O2S
C 2.785 -1.494 1.295
S 1.968 -1.591 -0.267
O 2.445 -2.762 -0.939
O 2.072 -0.307 -0.895
C 0.302 -1.917 0.187
C -0.752 -1.101 0.049
C -0.791 0.271 -0.458
N -1.929 0.847 -0.513
C -1.938 2.223 -1.005
N -2.581 3.137 -0.092
H 2.393 -0.647 1.851
H 2.643 -2.426 1.834
H 3.838 -1.347 1.066
H 0.175 -2.921 0.572
H -1.723 -1.482 0.343
H 0.135 0.751 -0.768
H -2.493 2.223 -1.942
H -0.923 2.580 -1.205
H -3.527 2.828 0.090
H -2.097 3.136 0.796

### CS(=O)(=O)/C=C/C=N/[N+](=O)[O-], C4H6N2O4S

Frequencies (harmonic, cm-1): 26, 54, 74, 88, 166, 183, 206, 239, 268, 332, 358, 393, 469, 509, 543, 607, 700, 762, 799, 805, 848, 888, 976, 985, 1002, 1016, 1171, 1180, 1232, 1301, 1326, 1355, 1365, 1390, 1460, 1461, 1630, 1653, 1682, 3060, 3132, 3165, 3178, 3188, 3199
Zero-point energy: 72.1 kcal/mol
Entropy at 298.15 K (vibrations below 60 cm^-1 counted as 60): 449.3 J/(mol K)
Rotational constants (GHz): 3.238, 0.317, 0.310

17
C4H6N2O4S
C 2.437 0.213 -1.996
S 2.260 -0.103 -0.270
O 2.308 -1.517 -0.063
O 3.140 0.776 0.438
C 0.617 0.440 0.068
C -0.305 -0.432 0.483
C -1.643 0.006 0.839
N -2.488 -0.870 1.233
N -3.769 -0.263 1.562
O -4.191 0.622 0.844
O -4.307 -0.751 2.525
H 1.722 -0.393 -2.545
H 2.297 1.274 -2.182
H 3.455 -0.080 -2.243
H 0.443 1.505 -0.017
H -0.068 -1.485 0.570
H -1.908 1.057 0.754

### CS(=O)(=O)/C=C/C=N\[N+](=O)[O-], C4H6N2O4S

Frequencies (harmonic, cm-1): 28, 46, 75, 91, 153, 176, 210, 276, 298, 314, 360, 403, 506, 532, 567, 623, 652, 765, 796, 847, 871, 885, 968, 976, 984, 993, 1137, 1180, 1241, 1319, 1350, 1356, 1366, 1392, 1460, 1461, 1632, 1650, 1682, 3060, 3164, 3167, 3178, 3184, 3187
Zero-point energy: 72.3 kcal/mol
Entropy at 298.15 K (vibrations below 60 cm^-1 counted as 60): 446.4 J/(mol K)
Rotational constants (GHz): 2.275, 0.428, 0.416

17
C4H6N2O4S
C 1.267 1.412 -2.198
S 0.134 1.773 -0.897
O 0.437 3.074 -0.384
O -1.184 1.443 -1.343
C 0.586 0.616 0.356
C -0.256 -0.358 0.707
C 0.091 -1.278 1.784
N -0.574 -2.296 2.182
N -1.793 -2.495 1.443
O -2.791 -2.028 1.941
O -1.699 -3.164 0.437
H 2.283 1.552 -1.838
H 1.047 2.130 -2.986
H 1.098 0.398 -2.548
H 1.541 0.789 0.837
H -1.201 -0.459 0.187
H 1.016 -1.108 2.322

### CS(=O)(=O)/C=C\C=N\[N+](=O)[O-], C4H6N2O4S

Frequencies (harmonic, cm-1): 22, 26, 86, 107, 140, 199, 227, 246, 264, 342, 370, 405, 476, 514, 582, 626, 712, 744, 751, 806, 828, 897, 976, 981, 1006, 1023, 1110, 1182, 1246, 1326, 1350, 1357, 1378, 1411, 1460, 1461, 1617, 1651, 1678, 3060, 3164, 3174, 3177, 3185, 3194
Zero-point energy: 72.2 kcal/mol
Entropy at 298.15 K (vibrations below 60 cm^-1 counted as 60): 444.3 J/(mol K)
Rotational constants (GHz): 2.472, 0.416, 0.400

17
C4H6N2O4S
C -1.706 -0.569 -2.145
S -0.023 -0.804 -1.675
O 0.008 -1.724 -0.578
O 0.742 -1.058 -2.857
C 0.448 0.804 -1.121
C 0.724 1.176 0.135
C 0.633 0.357 1.338
N 0.955 0.934 2.435
N 0.829 0.034 3.560
O 1.826 -0.069 4.232
O -0.256 -0.478 3.746
H -2.031 -1.525 -2.552
H -2.291 -0.310 -1.267
H -1.761 0.203 -2.908
H 0.553 1.507 -1.937
H 1.047 2.196 0.308
H 0.303 -0.673 1.285

### CS(=O)(=O)/C=C/C=N/c1ccc(Cl)cc1, C10H10ClNO2S

Frequencies (harmonic, cm-1): 29, 35, 41, 78, 109, 146, 182, 205, 216, 234, 276, 318, 328, 338, 394, 408, 422, 490, 501, 513, 535, 568, 642, 691, 729, 762, 797, 832, 837, 851, 867, 960, 974, 980, 983, 991, 1010, 1031, 1118, 1122, 1160, 1176, 1186, 1218, 1247, 1296, 1301, 1322, 1353, 1376, 1384, 1434, 1461, 1462, 1523, 1615, 1636, 1644, 1679, 3046, 3060, 3165, 3178, 3185, 3190, 3196, 3202, 3213, 3218
Zero-point energy: 115.3 kcal/mol
Entropy at 298.15 K (vibrations below 60 cm^-1 counted as 60): 510.9 J/(mol K)
Rotational constants (GHz): 2.188, 0.120, 0.118

25
C10H10ClNO2S
C -0.087 -1.187 4.911
S -1.408 -1.375 3.755
O -2.287 -0.255 3.899
O -1.903 -2.715 3.867
C -0.600 -1.250 2.200
C -0.835 -0.210 1.395
C -0.235 -0.108 0.073
N -0.473 0.912 -0.658
C 0.098 0.959 -1.946
C 0.186 -0.159 -2.778
C 0.748 -0.048 -4.043
C 1.228 1.183 -4.469
Cl 1.938 1.323 -6.040
C 1.129 2.310 -3.661
C 0.547 2.196 -2.407
H -0.536 -1.314 5.894
H 0.337 -0.193 4.809
H 0.655 -1.961 4.735
H 0.032 -2.087 1.934
H -1.494 0.589 1.710
H 0.427 -0.918 -0.247
H -0.216 -1.108 -2.453
H 0.809 -0.905 -4.697
H 1.495 3.261 -4.017
H 0.444 3.060 -1.766